Computed positions (Å), molecules relaxed and distorted. Atoms in the order of the SMILES, hydrogens last

FC(F)(F)OCC(=S)CCl

133.1 kcal/mol higher:
atom	x (Å)	y (Å)	z (Å)
F1	0.906	2.739	0.932
C2	-0.040	2.051	0.375
F3	-1.017	1.939	1.297
F4	-0.676	2.778	-0.652
O5	0.560	0.961	0.012
C6	-0.483	-0.068	-0.527
C7	-0.220	-1.223	-0.741
S8	-0.357	-2.059	-2.061
C9	0.782	-1.905	0.266
Cl10	-0.100	-1.593	1.948
H11	-0.850	0.604	-1.664
H12	-1.726	0.080	0.024
H13	1.195	-2.902	0.013
H14	1.810	-1.063	0.180

Relaxed:
atom	x (Å)	y (Å)	z (Å)
F1	1.014	2.758	0.861
C2	-0.017	2.101	0.366
F3	-0.961	2.022	1.306
F4	-0.533	2.813	-0.640
O5	0.410	0.893	-0.035
C6	-0.604	0.064	-0.620
C7	-0.052	-1.330	-0.735
S8	-0.431	-2.277	-1.987
C9	0.821	-1.804	0.390
Cl10	-0.097	-1.750	1.923
H11	-0.880	0.442	-1.600
H12	-1.480	0.040	0.032
H13	1.132	-2.827	0.222
H14	1.677	-1.146	0.514

C=C(C)[C@@H]1N[C@@H]1C=O

69.8 kcal/mol higher:
atom	x (Å)	y (Å)	z (Å)
C1	-1.405	-0.105	-1.539
C2	-0.901	0.180	-0.257
C3	-1.596	0.478	1.019
C4	0.449	0.876	-0.107
N5	1.520	0.551	-1.250
C6	1.652	0.034	0.251
C7	1.455	-1.529	0.368
O8	1.930	-2.059	1.353
H9	-0.610	-0.241	-2.280
H10	-2.344	-0.604	-1.443
H11	-1.143	-0.285	1.810
H12	-2.770	-0.146	0.858
H13	-1.728	1.351	1.438
H14	0.577	1.777	0.274
H15	2.096	1.307	-1.157
H16	2.419	0.551	0.931
H17	0.765	-2.031	-0.416

Relaxed:
atom	x (Å)	y (Å)	z (Å)
C1	-1.369	-0.222	-1.380
C2	-0.913	0.286	-0.235
C3	-1.723	0.352	1.025
C4	0.463	0.838	-0.119
N5	1.444	0.487	-1.129
C6	1.646	-0.007	0.247
C7	1.486	-1.472	0.409
O8	1.991	-2.090	1.317
H9	-0.736	-0.256	-2.255
H10	-2.374	-0.615	-1.451
H11	-1.255	-0.241	1.813
H12	-2.731	-0.020	0.865
H13	-1.786	1.377	1.394
H14	0.508	1.842	0.294
H15	2.071	1.262	-1.307
H16	2.411	0.442	0.868
H17	0.865	-1.964	-0.356

O=C1C=CC(=O)C(Br)=C1

Relaxed:
atom	x (Å)	y (Å)	z (Å)
O1	-2.675	0.222	-0.121
C2	-1.465	0.111	-0.040
C3	-0.832	-0.589	1.096
C4	0.498	-0.714	1.174
C5	1.398	-0.165	0.138
O6	2.602	-0.288	0.220
C7	0.748	0.543	-1.005
Br8	1.891	1.232	-2.314
C9	-0.583	0.673	-1.085
H10	-1.502	-0.985	1.847
H11	0.991	-1.222	1.992
H12	-1.070	1.182	-1.905

40.3 kcal/mol higher:
atom	x (Å)	y (Å)	z (Å)
O1	-2.675	0.222	-0.121
C2	-1.223	0.089	-0.024
C3	-0.832	-0.589	1.096
C4	0.498	-0.714	1.174
C5	1.398	-0.165	0.138
O6	2.602	-0.288	0.220
C7	0.748	0.543	-1.005
Br8	1.891	1.232	-2.314
C9	-0.583	0.673	-1.085
H10	-1.502	-0.985	1.847
H11	0.991	-1.222	1.992
H12	-1.070	1.182	-1.905

COCC(=O)OC(=O)CBr

Relaxed:
atom	x (Å)	y (Å)	z (Å)
C1	-0.543	-1.792	1.996
O2	-1.463	-1.797	0.917
C3	-1.542	-0.569	0.276
C4	-0.361	-0.293	-0.628
O5	0.593	-0.987	-0.804
O6	-0.571	0.901	-1.276
C7	0.477	1.585	-1.861
O8	0.277	2.211	-2.853
C9	1.809	1.566	-1.155
Br10	1.623	1.948	0.735
H11	-0.583	-2.780	2.442
H12	0.471	-1.590	1.653
H13	-0.833	-1.046	2.741
H14	-2.439	-0.560	-0.343
H15	-1.614	0.270	0.979
H16	2.424	2.344	-1.587
H17	2.275	0.591	-1.234

46.2 kcal/mol higher:
atom	x (Å)	y (Å)	z (Å)
C1	-0.543	-1.792	1.996
O2	-1.463	-1.797	0.917
C3	-1.272	-0.572	0.460
C4	-0.361	-0.293	-0.628
O5	0.593	-0.987	-0.804
O6	-0.571	0.901	-1.276
C7	0.477	1.585	-1.861
O8	0.277	2.211	-2.853
C9	1.809	1.566	-1.155
Br10	1.623	1.948	0.735
H11	-0.583	-2.780	2.442
H12	0.471	-1.590	1.653
H13	-0.833	-1.046	2.741
H14	-2.439	-0.560	-0.343
H15	-1.614	0.270	0.979
H16	2.424	2.344	-1.587
H17	2.275	0.591	-1.234

CO[C@@H]1NC(=O)[C@@H]1c1ccncc1

Relaxed:
atom	x (Å)	y (Å)	z (Å)
C1	0.552	1.810	1.580
O2	0.353	1.963	0.184
C3	1.302	1.266	-0.558
N4	1.155	1.531	-1.965
C5	0.799	0.256	-2.324
O6	0.486	-0.241	-3.366
C7	0.993	-0.245	-0.874
C8	-0.175	-0.876	-0.193
C9	-0.005	-1.972	0.648
C10	-1.112	-2.505	1.300
N11	-2.349	-2.025	1.171
C12	-2.506	-0.982	0.351
C13	-1.467	-0.381	-0.347
H14	0.441	0.767	1.882
H15	1.544	2.167	1.871
H16	-0.207	2.409	2.071
H17	2.304	1.453	-0.158
H18	1.216	2.388	-2.490
H19	1.880	-0.871	-0.794
H20	0.973	-2.409	0.796
H21	-0.996	-3.356	1.960
H22	-3.516	-0.607	0.249
H23	-1.666	0.461	-0.995

11.1 kcal/mol higher:
atom	x (Å)	y (Å)	z (Å)
C1	0.552	1.810	1.580
O2	0.353	1.963	0.184
C3	1.302	1.266	-0.558
N4	1.155	1.531	-1.965
C5	0.799	0.256	-2.324
O6	0.511	-0.201	-3.284
C7	0.993	-0.245	-0.874
C8	-0.175	-0.876	-0.193
C9	-0.005	-1.972	0.648
C10	-1.112	-2.505	1.300
N11	-2.349	-2.025	1.171
C12	-2.506	-0.982	0.351
C13	-1.467	-0.381	-0.347
H14	0.441	0.767	1.882
H15	1.544	2.167	1.871
H16	-0.207	2.409	2.071
H17	2.304	1.453	-0.158
H18	1.216	2.388	-2.490
H19	1.880	-0.871	-0.794
H20	0.973	-2.409	0.796
H21	-0.996	-3.356	1.960
H22	-3.516	-0.607	0.249
H23	-1.666	0.461	-0.995

CSC/C(=N\O)S(C)(=O)=O

25.5 kcal/mol higher:
atom	x (Å)	y (Å)	z (Å)
C1	-1.755	-1.256	-2.097
S2	-2.482	-0.250	-0.679
C3	-1.329	-0.550	0.656
C4	-0.057	0.344	0.595
N5	-0.087	1.538	1.000
O6	-1.275	1.981	1.446
S7	1.523	-0.348	0.131
C8	2.623	0.862	0.453
O9	1.414	-0.642	-1.171
O10	1.759	-1.416	1.069
H11	-2.396	-1.011	-2.877
H12	-0.696	-0.956	-2.232
H13	-1.752	-2.242	-1.780
H14	-1.047	-1.596	0.521
H15	-1.877	-0.445	1.584
H16	-1.183	2.853	1.685
H17	2.383	1.777	-0.184
H18	2.622	1.196	1.496
H19	3.546	0.443	0.031

Relaxed:
atom	x (Å)	y (Å)	z (Å)
C1	-1.758	-1.233	-2.007
S2	-2.444	-0.211	-0.690
C3	-1.287	-0.597	0.652
C4	-0.094	0.304	0.676
N5	-0.055	1.519	1.060
O6	-1.310	1.954	1.472
S7	1.465	-0.387	0.176
C8	2.634	0.906	0.411
O9	1.377	-0.681	-1.225
O10	1.745	-1.448	1.098
H11	-2.390	-1.066	-2.875
H12	-0.736	-0.945	-2.237
H13	-1.798	-2.286	-1.735
H14	-0.977	-1.638	0.580
H15	-1.835	-0.459	1.582
H16	-1.145	2.865	1.724
H17	2.369	1.748	-0.220
H18	2.659	1.185	1.458
H19	3.580	0.469	0.099

CC[C@@](O)(C#N)CBr

Relaxed:
atom	x (Å)	y (Å)	z (Å)
C1	-1.186	-1.530	-0.766
C2	-0.920	-0.435	0.255
C3	0.437	0.247	0.066
O4	1.424	-0.747	0.195
C5	0.494	0.865	-1.283
N6	0.512	1.346	-2.335
C7	0.597	1.332	1.126
Br8	2.352	2.155	1.041
H9	-1.195	-1.127	-1.777
H10	-0.422	-2.302	-0.709
H11	-2.154	-1.987	-0.575
H12	-1.695	0.330	0.207
H13	-0.919	-0.848	1.265
H14	2.286	-0.315	0.180
H15	0.514	0.887	2.112
H16	-0.128	2.129	0.995

15.5 kcal/mol higher:
atom	x (Å)	y (Å)	z (Å)
C1	-1.181	-1.553	-0.777
C2	-0.900	-0.504	0.256
C3	0.459	0.220	0.112
O4	1.412	-0.736	0.239
C5	0.475	0.864	-1.221
N6	0.455	1.342	-2.250
C7	0.569	1.317	1.129
Br8	2.392	2.127	1.082
H9	-1.247	-1.065	-1.693
H10	-0.437	-2.274	-0.702
H11	-2.176	-1.999	-0.523
H12	-1.714	0.382	0.164
H13	-0.918	-0.818	1.248
H14	2.248	-0.382	0.202
H15	0.582	0.909	2.105
H16	-0.140	2.096	0.928

C=C[C@@H](NC(C)=O)OC/C=C/C(F)(F)F

Relaxed:
atom	x (Å)	y (Å)	z (Å)
C1	-1.777	-0.470	-3.077
C2	-1.328	-1.102	-1.997
C3	-0.380	-0.509	-0.999
N4	0.795	-1.350	-0.899
C5	1.407	-1.654	0.281
C6	2.642	-2.509	0.165
O7	1.000	-1.246	1.355
O8	-0.053	0.799	-1.398
C9	0.541	1.571	-0.359
C10	-0.480	2.015	0.641
C11	-0.468	1.611	1.908
C12	-1.481	2.058	2.906
F13	-2.400	2.878	2.389
F14	-0.900	2.707	3.926
F15	-2.132	1.013	3.434
H16	-1.477	0.545	-3.293
H17	-2.456	-0.961	-3.759
H18	-1.633	-2.119	-1.782
H19	-0.826	-0.506	-0.001
H20	1.198	-1.687	-1.756
H21	2.648	-3.222	0.984
H22	2.708	-3.035	-0.784
H23	3.515	-1.867	0.272
H24	0.979	2.434	-0.858
H25	1.338	1.010	0.132
H26	-1.260	2.678	0.286
H27	0.272	0.916	2.282

35.6 kcal/mol higher:
atom	x (Å)	y (Å)	z (Å)
C1	-1.770	-0.496	-3.037
C2	-1.245	-1.188	-1.989
C3	-0.407	-0.527	-1.004
N4	0.819	-1.394	-0.883
C5	1.465	-1.597	0.275
C6	2.575	-2.525	0.075
O7	1.035	-1.196	1.306
O8	-0.069	0.786	-1.441
C9	0.574	1.632	-0.385
C10	-0.478	2.055	0.666
C11	-0.482	1.648	1.921
C12	-1.490	2.027	2.838
F13	-2.389	2.818	2.401
F14	-0.843	2.751	3.929
F15	-2.181	1.064	3.371
H16	-1.571	0.547	-3.282
H17	-2.496	-0.955	-3.728
H18	-1.735	-2.121	-1.792
H19	-0.819	-0.489	0.012
H20	1.203	-1.680	-1.796
H21	2.620	-3.164	0.992
H22	2.667	-3.038	-0.851
H23	3.545	-1.902	0.197
H24	0.952	2.461	-0.800
H25	1.363	0.995	0.178
H26	-1.245	2.727	0.322
H27	0.319	0.946	2.255